## Conformers (computed, isolated molecules, atoms numbered as in the SMILES, hydrogens last, ±0.1 kcal/mol)

### CC(=O)NCBc1cccs1

conformer: shape | ΔE (kcal/mol)
1: C1-C2-N4-C5 180°; C2-N4-C5-B6 -180°; N4-C5-B6-C7 178°; C5-B6-C7-C8 -1° | 0.00
2: C1-C2-N4-C5 178°; C2-N4-C5-B6 -179°; N4-C5-B6-C7 -180°; C5-B6-C7-C8 180° | 0.24
3: C1-C2-N4-C5 176°; C2-N4-C5-B6 -101°; N4-C5-B6-C7 91°; C5-B6-C7-C8 0° | 1.12
4: C1-C2-N4-C5 0°; C2-N4-C5-B6 179°; N4-C5-B6-C7 -180°; C5-B6-C7-C8 -180° | 2.29

### CC(=O)OBCC(C)C

1: C1-C2-O4-B5 -152°; C2-O4-B5-C6 -175°; O4-B5-C6-C7 13°; B5-C6-C7-C8 68° | 0.00
2: C1-C2-O4-B5 152°; C2-O4-B5-C6 169°; O4-B5-C6-C7 147°; B5-C6-C7-C8 172° | 0.24
3: C1-C2-O4-B5 156°; C2-O4-B5-C6 176°; O4-B5-C6-C7 -145°; B5-C6-C7-C8 63° | 0.28
4: C1-C2-O4-B5 -151°; C2-O4-B5-C6 9°; O4-B5-C6-C7 154°; B5-C6-C7-C8 -66° | 0.86
5: C1-C2-O4-B5 179°; C2-O4-B5-C6 0°; O4-B5-C6-C7 -180°; B5-C6-C7-C8 -62° | 2.14

### CC(=O)OBCC(F)F

1: C1-C2-O4-B5 -159°; C2-O4-B5-C6 -175°; O4-B5-C6-C7 14°; B5-C6-C7-F8 66° | 0.00
2: C1-C2-O4-B5 156°; C2-O4-B5-C6 176°; O4-B5-C6-C7 -159°; B5-C6-C7-F8 -179° | 0.44
3: C1-C2-O4-B5 171°; C2-O4-B5-C6 -179°; O4-B5-C6-C7 -154°; B5-C6-C7-F8 65° | 0.46
4: C1-C2-O4-B5 152°; C2-O4-B5-C6 -9°; O4-B5-C6-C7 -156°; B5-C6-C7-F8 -179° | 0.58
5: C1-C2-O4-B5 -178°; C2-O4-B5-C6 5°; O4-B5-C6-C7 66°; B5-C6-C7-F8 165° | 1.96

### CC(=O)OBC[SiH3]

1: C1-C2-O4-B5 154°; C2-O4-B5-C6 175°; O4-B5-C6-Si7 89° | 0.00
2: C1-C2-O4-B5 -161°; C2-O4-B5-C6 -171°; O4-B5-C6-Si7 92° | 0.07
3: C1-C2-O4-B5 164°; C2-O4-B5-C6 -6°; O4-B5-C6-Si7 -77° | 0.76
4: C1-C2-O4-B5 -21°; C2-O4-B5-C6 -179°; O4-B5-C6-Si7 93° | 2.80